Bonds broken and formed, computed (isolated molecules, 298.15 K, bond dissociation enthalpies in kcal/mol, from a machine-learned potential, ±0.5 kcal/mol)

CC(C)(C)C(C)(C)CC1CC1 + hydrogen sulfide, S -> SCC1CC1 + CC(C)C(C)(C)C: ΔH 1.6 kcal/mol
  broken: C-C in CC(C)(C)C(C)(C)CC1CC1 79.8, S-H in hydrogen sulfide, S 90.9
  formed: C-S in SCC1CC1 72.3, C-H in CC(C)C(C)(C)C 96.8